Effects of one substituent (calculated, isolated molecules, 298.15 K, machine-learned potential, ±0.5 kcal/mol)

Bond dissociation enthalpy

substituent: molecule | product | bond dissociation enthalpy (kcal/mol)
amino: CP(C)(=O)CCCCN | CP(C)(=O)C[CH]CCN + [H] | 95.1
acetyl: CC(=O)CCCCP(C)(C)=O | CC(=O)CC[CH]CP(C)(C)=O + [H] | 95.6
chloro: CP(C)(=O)CCCCCl | CP(C)(=O)C[CH]CCCl + [H] | 96.0
ethynyl: C#CCCCCP(C)(C)=O | C#CCC[CH]CP(C)(C)=O + [H] | 96.7
cyclopropyl: CP(C)(=O)CCCCC1CC1 | CP(C)(=O)C[CH]CCC1CC1 + [H] | 97.0

phenyl: CCc1cccc(C(=O)Cc2ccccc2)c1 | CCc1cccc([C]=O)c1 + [CH2]c1ccccc1 | 72.0
cyano: CCc1cccc(C(=O)CC#N)c1 | CCc1cccc([C]=O)c1 + [CH2]C#N | 74.8
fluoro: CCc1cccc(C(=O)CF)c1 | CCc1cccc([C]=O)c1 + [CH2]F | 81.6
H: CCc1cccc(C(C)=O)c1 | CCc1cccc([C]=O)c1 + [CH3] | 84.8
aminomethyl: CCc1cccc(C(=O)CCN)c1 | CCc1cccc([C]=O)c1 + [CH2]CN | 85.8

Proton affinity

substituent: molecule | product | proton affinity (kcal/mol)
nitro: COc1ccncc1[N+](=O)[O-] | COc1cc[nH+]cc1[N+](=O)[O-] | 217.1
methylsulfonyl: COc1ccncc1S(C)(=O)=O | COc1cc[nH+]cc1S(C)(=O)=O | 222.9
vinyl: C=Cc1cnccc1OC | C=Cc1c[nH+]ccc1OC | 231.5
ethyl: CCc1cnccc1OC | CCc1c[nH+]ccc1OC | 233.5
benzyl: COc1ccncc1Cc1ccccc1 | COc1cc[nH+]cc1Cc1ccccc1 | 235.2